Distorted molecules, computed positions (Å) and forces (eV/Å, ±0.009). Atoms in the order of the SMILES, hydrogens last

CC(=O)O[C@H]1CC[C@@H](Br)CC1

Energy above the relaxed shape: 1.29 eV

atom	x (Å)	y (Å)	z (Å)	Fx (eV/Å)	Fy (eV/Å)	Fz (eV/Å)
C1	-3.07	-2.22	0.91	2.63	-3.82	-0.91
C2	-1.71	-1.93	0.25	1.17	-2.22	-2.48
O3	-1.06	-2.56	-0.63	-2.69	1.35	2.60
O4	-1.25	-0.83	0.78	1.28	1.78	-0.38
C5	0.04	-0.37	0.19	-1.41	0.86	-0.67
C6	-0.15	0.48	-1.15	-0.53	-3.92	1.08
C7	1.24	0.89	-1.64	-4.13	3.43	-1.52
C8	1.85	1.77	-0.65	1.75	0.31	1.98
Br9	0.90	3.48	-0.32	0.15	-0.48	-0.34
C10	2.01	1.06	0.74	-0.50	0.32	-0.88
C11	0.62	0.50	1.22	3.47	-0.42	1.77
H12	-3.71	-1.46	0.67	-1.50	1.49	-0.19
H13	-2.82	-2.31	1.98	-0.65	0.10	-0.46
H14	-3.37	-3.23	0.46	-0.01	1.47	0.93
H15	0.57	-1.28	0.02	0.65	-0.33	-0.27
H16	-0.92	1.19	-0.95	0.31	1.31	0.14
H17	-0.67	-0.20	-1.85	0.62	0.07	-0.03
H18	1.00	1.51	-2.57	0.75	-0.75	0.80
H19	1.87	0.12	-1.92	1.20	-1.92	-0.35
H20	2.84	2.08	-0.99	0.02	0.23	0.08
H21	2.47	1.81	1.42	-0.47	-0.81	-0.13
H22	2.70	0.19	0.62	-0.23	0.61	0.00
H23	0.88	-0.02	2.19	-0.76	0.26	-1.04
H24	0.02	1.33	1.45	-1.13	1.07	0.26

C#CCO/C=C/CF

Energy above the relaxed shape: 2.44 eV

atom	x (Å)	y (Å)	z (Å)	Fx (eV/Å)	Fy (eV/Å)	Fz (eV/Å)
C1	1.76	1.70	1.62	-4.32	-4.23	0.82
C2	0.84	0.82	1.76	3.36	4.29	-0.79
C3	-0.37	0.03	1.91	0.49	-0.52	-5.71
O4	-0.10	-1.39	1.21	-1.26	5.06	-1.15
C5	-0.20	-1.14	-0.18	0.78	-6.38	0.64
C6	-0.40	-0.08	-0.97	0.22	-5.55	-1.55
C7	-0.49	-0.28	-2.47	1.89	-0.21	1.66
F8	-1.74	0.08	-2.90	0.28	-0.32	-0.49
H9	2.59	2.32	1.74	0.52	0.37	-0.14
H10	-1.35	0.52	1.53	1.69	-0.95	0.36
H11	-0.42	-0.27	2.82	-0.79	-1.51	5.51
H12	-0.03	-2.32	-0.49	-0.57	3.28	-0.38
H13	-0.40	0.72	-0.42	-0.32	5.31	1.70
H14	0.31	0.39	-2.88	-1.01	-0.58	-0.44
H15	-0.19	-1.39	-2.68	-0.95	1.94	-0.04

C[Si](C)(C)c1cccc(CC(F)(F)F)c1

Energy above the relaxed shape: 1.90 eV

atom	x (Å)	y (Å)	z (Å)	Fx (eV/Å)	Fy (eV/Å)	Fz (eV/Å)
C1	2.99	0.71	-1.76	1.88	-0.32	1.17
Si2	2.19	0.20	-0.21	-3.02	-1.67	-0.09
C3	2.45	-1.62	0.19	1.21	-1.01	-2.93
C4	2.59	1.19	1.21	1.81	0.44	1.66
C5	0.28	0.42	-0.44	0.03	0.24	-2.57
C6	-0.25	0.87	-1.77	0.92	-0.63	3.22
C7	-1.59	1.05	-1.90	-2.34	0.67	-1.44
C8	-2.55	0.74	-0.86	2.57	-0.23	-0.93
C9	-2.10	0.24	0.34	5.19	1.29	-3.38
C10	-2.96	-0.09	1.36	-3.28	-1.20	6.71
C11	-3.37	-1.56	1.38	-0.28	2.26	0.07
F12	-2.33	-2.29	1.45	3.26	-2.26	0.54
F13	-4.17	-1.93	2.35	-0.87	0.29	1.28
F14	-3.96	-1.88	0.27	-1.55	-0.43	-2.37
C15	-0.64	0.07	0.52	-2.54	1.50	-2.76
H16	2.69	0.11	-2.57	-0.17	-0.64	-0.95
H17	4.08	0.57	-1.54	-0.69	0.16	-0.60
H18	2.82	1.74	-1.97	-0.13	0.99	-0.28
H19	2.15	-2.28	-0.80	0.84	1.52	2.36
H20	3.56	-1.77	0.38	-1.21	-0.10	-0.28
H21	1.91	-2.04	1.01	-0.42	0.01	0.50
H22	2.12	0.90	2.14	-0.55	-0.16	-0.01
H23	2.41	2.24	1.06	-0.13	0.66	-0.08
H24	3.66	1.08	1.48	-0.19	0.21	-0.29
H25	0.41	1.15	-2.55	0.34	0.05	-0.36
H26	-1.95	1.48	-2.91	0.34	-0.83	1.81
H27	-3.58	0.79	-1.09	-1.11	0.32	-0.05
H28	-2.58	0.11	2.47	-0.44	-0.35	-2.41
H29	-3.91	0.45	1.34	-0.16	0.22	-0.21
H30	-0.27	-0.24	1.42	0.68	-1.00	2.70

N#CC(O)(O)Cc1ccncc1

Energy above the relaxed shape: 8.33 eV

atom	x (Å)	y (Å)	z (Å)	Fx (eV/Å)	Fy (eV/Å)	Fz (eV/Å)
N1	2.36	1.64	-3.42	-3.64	-1.03	4.01
C2	1.55	1.41	-2.55	3.98	2.08	-4.49
C3	0.54	1.03	-1.54	3.00	5.45	2.01
O4	-0.41	0.54	-2.20	-10.12	-2.82	-0.12
O5	0.20	2.17	-0.58	0.54	-1.88	-1.91
C6	1.15	0.08	-0.75	6.45	-4.42	7.16
C7	0.33	-0.28	0.56	-2.88	-7.39	-5.77
C8	-0.59	-1.62	0.47	4.54	1.16	-7.68
C9	-1.49	-2.00	1.35	-0.24	-3.32	-3.50
N10	-1.70	-1.23	2.36	-13.19	-14.68	-0.84
C11	-1.03	-0.41	2.65	13.27	15.18	1.35
C12	0.04	0.19	1.70	-1.95	0.13	4.43
H13	-1.27	0.24	-1.40	3.87	1.14	-3.43
H14	-0.06	2.83	-1.21	-0.44	1.11	-0.26
H15	2.12	0.51	-0.10	-2.04	-0.60	-2.36
H16	1.63	-0.82	-1.41	-1.74	1.91	2.01
H17	-0.46	-2.22	-0.78	-0.44	1.43	4.25
H18	-1.95	-2.98	1.12	-0.44	0.86	0.82
H19	-1.22	0.10	3.51	-0.07	2.15	2.68
H20	0.44	1.07	1.94	1.55	3.54	1.65

COC(=O)/C=C/c1cccc(P(C)C)c1

Energy above the relaxed shape: 8.51 eV

atom	x (Å)	y (Å)	z (Å)	Fx (eV/Å)	Fy (eV/Å)	Fz (eV/Å)
C1	-0.36	0.52	6.08	-5.34	-3.85	0.52
O2	-0.08	-0.27	4.91	-0.61	0.63	-0.84
C3	-0.31	0.40	3.73	-0.52	4.13	1.74
O4	-0.63	1.64	3.77	0.89	-4.40	-0.69
C5	-0.05	-0.45	2.57	0.24	0.14	1.51
C6	-0.02	-0.03	1.35	-1.62	1.59	-3.49
C7	0.19	-0.85	0.01	-4.95	22.84	0.72
C8	0.46	-1.97	-0.06	4.20	-21.89	2.40
C9	0.59	-2.82	-1.22	-1.10	7.20	1.75
C10	0.54	-1.97	-2.32	3.18	-16.02	-2.26
C11	0.36	-0.80	-2.45	-4.55	18.97	2.02
P12	0.10	0.18	-3.98	1.12	1.25	-0.27
C13	-1.48	1.15	-3.70	0.29	-1.45	-1.97
C14	1.32	1.67	-3.69	0.79	-7.65	6.09
C15	0.05	0.11	-1.21	4.16	-16.22	-0.72
H16	0.28	1.27	6.14	2.78	3.68	0.24
H17	-0.24	-0.18	6.96	-0.18	0.80	-1.20
H18	-1.51	0.92	6.05	2.96	-0.87	0.07
H19	0.24	-1.40	2.81	0.50	-2.06	0.64
H20	-0.45	1.02	1.25	0.98	-1.15	-0.38
H21	0.56	-2.60	1.04	-0.11	1.69	-2.91
H22	1.05	-3.69	-1.18	1.33	-3.94	-0.04
H23	0.79	-2.50	-3.29	-0.38	0.32	0.78
H24	-1.63	1.66	-4.70	-0.02	-0.22	1.09
H25	-2.23	0.36	-3.64	-0.39	0.06	-0.06
H26	-1.61	1.79	-2.88	0.31	0.79	0.82
H27	2.34	1.27	-3.71	-0.38	0.35	0.39
H28	1.04	2.24	-2.84	0.13	0.06	1.37
H29	1.18	2.23	-4.39	-1.29	6.02	-8.14
H30	-0.20	0.98	-1.07	-2.42	9.18	0.81

Nc1ccc(/C=C/Cc2ccc(F)cc2)cc1

Energy above the relaxed shape: 2.78 eV

atom	x (Å)	y (Å)	z (Å)	Fx (eV/Å)	Fy (eV/Å)	Fz (eV/Å)
N1	-5.21	-2.53	1.52	4.71	0.11	3.32
C2	-3.96	-2.07	0.97	-0.33	-1.69	0.88
C3	-2.83	-1.85	1.83	-1.10	1.16	-2.75
C4	-1.67	-1.39	1.20	1.31	-0.63	4.70
C5	-1.47	-1.45	-0.11	1.44	1.68	-6.21
C6	-0.15	-0.98	-0.83	-4.95	-2.09	4.44
C7	0.90	-0.73	-0.15	5.17	2.90	-0.27
C8	2.22	-0.21	-0.89	-1.61	-6.54	-1.60
C9	2.66	1.09	-0.65	0.65	5.94	0.94
C10	3.95	1.46	-0.24	1.00	-3.57	-0.33
C11	4.43	2.69	0.00	-1.35	3.97	0.63
C12	3.46	3.78	-0.10	-1.31	-7.90	-1.73
F13	3.88	4.92	0.02	2.00	6.68	1.07
C14	2.13	3.52	-0.51	1.43	-0.20	0.57
C15	1.78	2.19	-0.78	0.47	-0.04	0.67
C16	-2.54	-1.68	-1.01	-2.13	-1.68	5.13
C17	-3.80	-2.12	-0.43	1.87	1.78	-0.48
H18	-5.34	-2.14	2.46	-0.04	-0.39	-0.72
H19	-5.94	-2.35	0.98	-3.63	0.92	-2.74
H20	-2.92	-1.75	2.87	-0.28	-0.21	1.04
H21	-0.80	-1.11	1.88	-1.27	-0.33	-1.04
H22	-0.15	-1.03	-1.81	-0.11	-0.05	-4.35
H23	0.95	-0.61	0.90	-0.14	-0.28	1.01
H24	2.06	-0.48	-2.00	0.09	0.82	1.49
H25	3.02	-0.95	-0.64	-0.34	0.56	0.11
H26	4.69	0.64	-0.14	-0.42	0.28	0.00
H27	5.44	3.01	0.35	-0.88	-0.82	-0.47
H28	1.44	4.34	-0.57	-0.06	-0.16	-0.13
H29	0.76	1.99	-0.98	-0.95	-0.23	-0.47
H30	-2.49	-1.65	-2.02	0.59	0.17	-2.87
H31	-4.67	-2.28	-1.07	0.16	-0.14	0.17